## Computed conformers (gas phase, atoms numbered as in the SMILES, hydrogens last, ±0.4 kJ/mol)

### CC(=O)NC[C@@H](C)[C@@]1(C)C[C@H](Br)Cc2ncnnc21

| conformer | shape | relative energy (kJ/mol) |
| --- | --- | --- |
| 1 | C1-C2-N4-C5 179°; C2-N4-C5-C6 124°; N4-C5-C6-C7 164°; C5-C6-C8-C9 176° | 0.00 |
| 2 | C1-C2-N4-C5 -177°; C2-N4-C5-C6 -74°; N4-C5-C6-C7 150°; C5-C6-C8-C9 -73° | 10.43 |
| 3 | C1-C2-N4-C5 178°; C2-N4-C5-C6 101°; N4-C5-C6-C7 -45°; C5-C6-C8-C9 56°; hydrogen bond N4-H···N18 2.18 Å | 11.35 |
| 4 | C1-C2-N4-C5 169°; C2-N4-C5-C6 128°; N4-C5-C6-C7 150°; C5-C6-C8-C9 -72° | 12.15 |
| 5 | C1-C2-N4-C5 -179°; C2-N4-C5-C6 -109°; N4-C5-C6-C7 -55°; C5-C6-C8-C9 -77° | 14.28 |

### O=[N+]([O-])c1ccc(CSSCCCl)cc1

| conformer | shape | relative energy (kJ/mol) |
| --- | --- | --- |
| 1 | O1-N2-C4-C5 -178°; C6-C7-C8-S9 -105°; C7-C8-S9-S10 61°; C8-S9-S10-C11 -89°; S9-S10-C11-C12 -65° | 0.00 |
| 2 | O1-N2-C4-C5 -1°; C6-C7-C8-S9 102°; C7-C8-S9-S10 -61°; C8-S9-S10-C11 91°; S9-S10-C11-C12 61° | 4.11 |
| 3 | O1-N2-C4-C5 -179°; C6-C7-C8-S9 102°; C7-C8-S9-S10 -64°; C8-S9-S10-C11 -97°; S9-S10-C11-C12 58° | 4.48 |
| 4 | O1-N2-C4-C5 3°; C6-C7-C8-S9 76°; C7-C8-S9-S10 66°; C8-S9-S10-C11 -108°; S9-S10-C11-C12 79° | 4.60 |
| 5 | O1-N2-C4-C5 0°; C6-C7-C8-S9 75°; C7-C8-S9-S10 65°; C8-S9-S10-C11 86°; S9-S10-C11-C12 70° | 6.19 |